**Effects of one substituent (calculated, isolated molecules, 298.15 K, ±0.6 kcal/mol)**

**Addition of hydrogen cyanide to the carbonyl group with C#N**

| substituent | molecule | product | reaction enthalpy (kcal/mol) |
| --- | --- | --- | --- |
| H | CC(CC=O)OC(F)(F)F | CC(CC(O)C#N)OC(F)(F)F | -14.2 |
| isopropenyl | C=C(C)CC(CC=O)OC(F)(F)F | C=C(C)CC(CC(O)C#N)OC(F)(F)F | -12.8 |
| ethyl | CCCC(CC=O)OC(F)(F)F | CCCC(CC(O)C#N)OC(F)(F)F | -12.2 |
| 4-methylphenyl | Cc1ccc(CC(CC=O)OC(F)(F)F)cc1 | Cc1ccc(CC(CC(O)C#N)OC(F)(F)F)cc1 | -14.1 |
| acetoxy | CC(=O)OCC(CC=O)OC(F)(F)F | CC(=O)OCC(CC(O)C#N)OC(F)(F)F | -13.0 |

**Bond dissociation enthalpy**

| substituent | molecule | product | bond dissociation enthalpy (kcal/mol) |
| --- | --- | --- | --- |
| acetyl | CC(=O)COC(=O)C(O)CN | [CH2]C(C)=O + NCC(O)C([O])=O | 83.8 |
| methoxycarbonyl | COC(=O)COC(=O)C(O)CN | [CH2]C(=O)OC + NCC(O)C([O])=O | 83.1 |
| hydroxymethyl | NCC(O)C(=O)OCCO | NCC(O)C([O])=O + [CH2]CO | 94.7 |
| trifluoromethyl | NCC(O)C(=O)OCC(F)(F)F | NCC(O)C([O])=O + [CH2]C(F)(F)F | 88.0 |
| mercapto | NCC(O)C(=O)OCS | NCC(O)C([O])=O + [CH2]S | 83.8 |

**Proton affinity**

| substituent | molecule | product | proton affinity (kcal/mol) |
| --- | --- | --- | --- |
| carboxy | COC(=O)COC(=O)C(O)C(=O)O | COC(=O)COC(=[OH+])C(O)C(=O)O | 199.5 |
| isopropyl | COC(=O)COC(=O)C(O)C(C)C | COC(=O)COC(=[OH+])C(O)C(C)C | 203.7 |
| cyclopropyl | COC(=O)COC(=O)C(O)C1CC1 | COC(=O)COC(=[OH+])C(O)C1CC1 | 205.9 |
| ethynyl | C#CC(O)C(=O)OCC(=O)OC | C#CC(O)C(=[OH+])OCC(=O)OC | 200.2 |
| dimethylamino | COC(=O)COC(=O)C(O)N(C)C | COC(=O)COC(=[OH+])C(O)N(C)C | 204.7 |